Calculated enthalpies of homolysis (gas phase, 298.15 K, some bonds left out, ±0.02 eV)

OCC(O)COc1ccccc1:

| bond | radicals formed | enthalpy of homolysis (eV) |
| --- | --- | --- |
| C-H | OCC(O)COc1cc[c]cc1 + [H] | 4.933 |
| C-H | OCC(O)COc1[c]cccc1 + [H] | 4.918 |
| C-H | OCC(O)COc1c[c]ccc1 + [H] | 4.887 |
| O-H | [O]C(CO)COc1ccccc1 + [H] | 4.754 |
| O-H | [O]CC(O)COc1ccccc1 + [H] | 4.646 |
| C-O | [O]CC(O)CO + [c]1ccccc1 | 4.390 |
| C-O | OC[CH]COc1ccccc1 + [OH] | 4.284 |
| C-H | OCC(O)[CH]Oc1ccccc1 + [H] | 4.225 |
| C-O | [OH] + [CH2]C(O)COc1ccccc1 | 4.182 |
| C-H | OC[C](O)COc1ccccc1 + [H] | 4.147 |
| C-H | O[CH]C(O)COc1ccccc1 + [H] | 4.138 |
| C-C | [CH2]O + O[CH]COc1ccccc1 | 3.728 |
| C-C | O[CH]CO + [CH2]Oc1ccccc1 | 3.716 |
| C-O | [CH2]C(O)CO + [O]c1ccccc1 | 2.971 |

CC(C)c1cccc2cc(Cl)[nH]c12:

| bond | radicals formed | enthalpy of homolysis (eV) |
| --- | --- | --- |
| C-H | CC(C)c1cccc2[c]c(Cl)[nH]c12 + [H] | 5.249 |
| C-H | CC(C)c1cc[c]c2cc(Cl)[nH]c12 + [H] | 4.922 |
| C-H | CC(C)c1c[c]cc2cc(Cl)[nH]c12 + [H] | 4.894 |
| C-H | CC(C)c1[c]ccc2cc(Cl)[nH]c12 + [H] | 4.871 |
| C-C | C[CH]C + Clc1cc2ccc[c]c2[nH]1 | 4.403 |
| C-Cl | CC(C)c1cccc2c[c][nH]c12 + [Cl] | 4.386 |
| C-H | [CH2]C(C)c1cccc2cc(Cl)[nH]c12 + [H] | 4.339 |
| N-H | CC(C)c1cccc2c1[N]C(Cl)=C2 + [H] | 3.805 |
| C-H | C[C](C)c1cccc2cc(Cl)[nH]c12 + [H] | 3.765 |
| C-C | [CH3] + C[CH]c1cccc2cc(Cl)[nH]c12 | 3.263 |

CC(=O)NC(S(C)(=O)=O)S(=O)(=O)c1ccc(F)cn1:

| bond | radicals formed | enthalpy of homolysis (eV) |
| --- | --- | --- |
| C-F | CC(=O)NC(S(C)(=O)=O)S(=O)(=O)c1cc[c]cn1 + [F] | 5.451 |
| C-H | CC(=O)NC(S(C)(=O)=O)S(=O)(=O)c1c[c]c(F)cn1 + [H] | 5.010 |
| C-H | CC(=O)NC(S(C)(=O)=O)S(=O)(=O)c1[c]cc(F)cn1 + [H] | 4.998 |
| N-H | CC(=O)[N]C(S(C)(=O)=O)S(=O)(=O)c1ccc(F)cn1 + [H] | 4.754 |
| C-H | CC(=O)NC(S(C)(=O)=O)S(=O)(=O)c1ccc(F)[c]n1 + [H] | 4.749 |
| C-H | [CH2]S(=O)(=O)C(NC(C)=O)S(=O)(=O)c1ccc(F)cn1 + [H] | 4.547 |
| C-H | [CH2]C(=O)NC(S(C)(=O)=O)S(=O)(=O)c1ccc(F)cn1 + [H] | 4.286 |
| C-N | C[C]=O + CS(=O)(=O)C([NH])S(=O)(=O)c1ccc(F)cn1 | 4.243 |
| C-N | CC([NH])=O + CS(=O)(=O)[CH]S(=O)(=O)c1ccc(F)cn1 | 4.198 |
| C-H | CC(=O)N[C](S(C)(=O)=O)S(=O)(=O)c1ccc(F)cn1 + [H] | 3.972 |
| C-C | [CH3] + CS(=O)(=O)C(N[C]=O)S(=O)(=O)c1ccc(F)cn1 | 3.936 |
| C-S | CC(=O)NC([S](=O)=O)S(C)(=O)=O + Fc1cc[c]nc1 | 3.332 |
| C-S | CC(=O)NC([S](=O)=O)S(=O)(=O)c1ccc(F)cn1 + [CH3] | 3.108 |
| C-S | CC(=O)N[CH]S(C)(=O)=O + O=[S](=O)c1ccc(F)cn1 | 2.539 |
| C-S | CC(=O)N[CH]S(=O)(=O)c1ccc(F)cn1 + C[S](=O)=O | 2.459 |

COC(=O)C1CC(=O)N(NC(C)=O)C1:

| bond | radicals formed | enthalpy of homolysis (eV) |
| --- | --- | --- |
| C-O | C[O] + CC(=O)NN1CC([C]=O)CC1=O | 4.367 |
| C-H | [CH2]OC(=O)C1CC(=O)N(NC(C)=O)C1 + [H] | 4.322 |
| C-H | [CH2]C(=O)NN1CC(C(=O)OC)CC1=O + [H] | 4.284 |
| C-H | COC(=O)C1[CH]C(=O)N(NC(C)=O)C1 + [H] | 4.169 |
| C-H | COC(=O)C1[CH]N(NC(C)=O)C(=O)C1 + [H] | 4.122 |
| N-H | COC(=O)C1CC(=O)N([N]C(C)=O)C1 + [H] | 3.963 |
| C-C | CO[C]=O + CC(=O)NN1C[CH]CC1=O | 3.951 |
| C-H | COC(=O)[C]1CC(=O)N(NC(C)=O)C1 + [H] | 3.939 |
| C-C | COC(=O)C1CC(=O)N(N[C]=O)C1 + [CH3] | 3.920 |
| C-O | [CH3] + CC(=O)NN1CC(C([O])=O)CC1=O | 3.810 |
| N-N | COC(=O)C1C[N]C(=O)C1 + CC([NH])=O | 3.549 |
| C-N | COC(=O)C1CC(=O)N([NH])C1 + C[C]=O | 3.283 |

CC(=O)CC(=O)OCC(C)(C)C:

| bond | radicals formed | enthalpy of homolysis (eV) |
| --- | --- | --- |
| C-H | [CH2]C(C)(C)COC(=O)CC(C)=O + [H] | 4.454 |
| C-O | CC(=O)C[C]=O + CC(C)(C)C[O] | 4.316 |
| C-H | CC(=O)CC(=O)O[CH]C(C)(C)C + [H] | 4.298 |
| C-H | [CH2]C(=O)CC(=O)OCC(C)(C)C + [H] | 4.170 |
| C-H | CC(=O)[CH]C(=O)OCC(C)(C)C + [H] | 3.999 |
| C-O | CC(=O)CC([O])=O + [CH2]C(C)(C)C | 3.989 |
| C-C | [CH2]OC(=O)CC(C)=O + C[C](C)C | 3.827 |
| C-C | C[C](C)COC(=O)CC(C)=O + [CH3] | 3.805 |
| C-C | [CH2]C(C)=O + CC(C)(C)CO[C]=O | 3.727 |
| C-C | [CH3] + CC(C)(C)COC(=O)C[C]=O | 3.698 |
| C-C | C[C]=O + [CH2]C(=O)OCC(C)(C)C | 3.395 |

O=C(Br)CCC(=O)C(F)(F)F:

| bond | radicals formed | enthalpy of homolysis (eV) |
| --- | --- | --- |
| C-F | O=C(Br)CCC(=O)[C](F)F + [F] | 5.067 |
| C-H | O=C(Br)[CH]CC(=O)C(F)(F)F + [H] | 4.123 |
| C-H | O=C(Br)C[CH]C(=O)C(F)(F)F + [H] | 4.049 |
| C-C | [CH2]CC(=O)Br + O=[C]C(F)(F)F | 3.830 |
| C-C | O=[C]CCC(=O)Br + F[C](F)F | 3.689 |
| C-C | [CH2]C(=O)Br + [CH2]C(=O)C(F)(F)F | 3.432 |
| C-Br | O=[C]CCC(=O)C(F)(F)F + [Br] | 3.025 |

CC(=O)c1cnc(C(F)(F)F)cn1:

| bond | radicals formed | enthalpy of homolysis (eV) |
| --- | --- | --- |
| C-F | CC(=O)c1cnc([C](F)F)cn1 + [F] | 4.995 |
| C-H | CC(=O)c1[c]nc(C(F)(F)F)cn1 + [H] | 4.741 |
| C-H | CC(=O)c1cnc(C(F)(F)F)[c]n1 + [H] | 4.699 |
| C-C | CC(=O)c1cn[c]cn1 + F[C](F)F | 4.419 |
| C-H | [CH2]C(=O)c1cnc(C(F)(F)F)cn1 + [H] | 4.108 |
| C-C | C[C]=O + FC(F)(F)c1cn[c]cn1 | 4.002 |
| C-C | [CH3] + O=[C]c1cnc(C(F)(F)F)cn1 | 3.878 |

C=CCNS(=O)(=O)CN:

| bond | radicals formed | enthalpy of homolysis (eV) |
| --- | --- | --- |
| C-H | [CH]=CCNS(=O)(=O)CN + [H] | 4.820 |
| C-H | C=[C]CNS(=O)(=O)CN + [H] | 4.724 |
| N-H | C=CCNS(=O)(=O)C[NH] + [H] | 4.461 |
| N-H | C=CC[N]S(=O)(=O)CN + [H] | 4.344 |
| C-C | [CH]=C + [CH2]NS(=O)(=O)CN | 4.151 |
| C-H | C=CCNS(=O)(=O)[CH]N + [H] | 4.009 |
| C-N | [CH2]S(=O)(=O)NCC=C + [NH2] | 3.889 |
| C-H | C=C[CH]NS(=O)(=O)CN + [H] | 3.496 |
| C-N | [CH2]C=C + [NH]S(=O)(=O)CN | 3.189 |
| N-S | C=CC[NH] + NC[S](=O)=O | 3.156 |
| C-S | C=CCN[S](=O)=O + [CH2]N | 2.978 |